## Computed conformers of O=C(Cc1cnnnc1Oc1ncno1)c1ccc(S)c(Cl)c1 (gas phase, atoms numbered as in the SMILES, hydrogens last, ±0.1 kcal/mol)

conformer  shape                                                                                          energy above the lowest (kcal/mol)
1          O1-C2-C3-C4 2°; C2-C3-C4-C5 -108°; N8-C9-O10-C11 2°; C9-O10-C11-N12 -103°; O1-C2-C16-C17 0°    0.00
2          O1-C2-C3-C4 -2°; C2-C3-C4-C5 107°; N8-C9-O10-C11 -2°; C9-O10-C11-N12 103°; O1-C2-C16-C17 178°  0.04
3          O1-C2-C3-C4 1°; C2-C3-C4-C5 -113°; N8-C9-O10-C11 46°; C9-O10-C11-N12 23°; O1-C2-C16-C17 180°   0.52
4          O1-C2-C3-C4 7°; C2-C3-C4-C5 -110°; N8-C9-O10-C11 -99°; C9-O10-C11-N12 -8°; O1-C2-C16-C17 -1°   0.68